Conformers, calculated (gas phase, atoms numbered as in the SMILES, hydrogens last, machine-learned potential, ±0.1 kcal/mol)

C=CO[C@@H](/C=C\C(N)=O)COC:

| conformer | shape | ΔE (kcal/mol) |
| --- | --- | --- |
| 1 | C1-C2-O3-C4 163°; C2-O3-C4-C5 159°; O3-C4-C5-C6 -139°; C5-C6-C7-N8 -38°; C6-C7-N8-H19 -17°; hydrogen bond N8-H···O11 1.96 Å | 0.00 |
| 2 | C1-C2-O3-C4 0°; C2-O3-C4-C5 75°; O3-C4-C5-C6 -160°; C5-C6-C7-N8 173°; C6-C7-N8-H19 -176° | 0.03 |
| 3 | C1-C2-O3-C4 -164°; C2-O3-C4-C5 78°; O3-C4-C5-C6 -157°; C5-C6-C7-N8 173°; C6-C7-N8-H19 -177° | 0.81 |
| 4 | C1-C2-O3-C4 12°; C2-O3-C4-C5 141°; O3-C4-C5-C6 -154°; C5-C6-C7-N8 168°; C6-C7-N8-H19 -174° | 0.91 |
| 5 | C1-C2-O3-C4 -172°; C2-O3-C4-C5 75°; O3-C4-C5-C6 -115°; C5-C6-C7-N8 -156°; C6-C7-N8-H19 173° | 0.95 |

C=CO[C@@H](/C=C\C(N)=O)Oc1ccccc1:

| conformer | shape | ΔE (kcal/mol) |
| --- | --- | --- |
| 1 | C1-C2-O3-C4 -3°; C2-O3-C4-C5 95°; O3-C4-C5-C6 -124°; C5-C6-C7-N8 -178°; C6-C7-N8-H23 179° | 0.00 |
| 2 | C1-C2-O3-C4 5°; C2-O3-C4-C5 170°; O3-C4-C5-C6 -121°; C5-C6-C7-N8 175°; C6-C7-N8-H23 -178° | 0.32 |
| 3 | C1-C2-O3-C4 166°; C2-O3-C4-C5 -59°; O3-C4-C5-C6 -76°; C5-C6-C7-N8 29°; C6-C7-N8-H23 15° | 0.48 |
| 4 | C1-C2-O3-C4 172°; C2-O3-C4-C5 171°; O3-C4-C5-C6 -117°; C5-C6-C7-N8 172°; C6-C7-N8-H23 -176° | 1.11 |

C=CO[C@@H](/C=C/C(N)=O)c1ccc(F)cc1:

| conformer | shape | ΔE (kcal/mol) |
| --- | --- | --- |
| 1 | C1-C2-O3-C4 3°; C2-O3-C4-C5 165°; O3-C4-C5-C6 2°; C5-C6-C7-N8 -179°; C6-C7-N8-H23 0° | 0.00 |
| 2 | C1-C2-O3-C4 3°; C2-O3-C4-C5 162°; O3-C4-C5-C6 130°; C5-C6-C7-N8 176°; C6-C7-N8-H23 -174° | 0.41 |
| 3 | C1-C2-O3-C4 -7°; C2-O3-C4-C5 81°; O3-C4-C5-C6 5°; C5-C6-C7-N8 180°; C6-C7-N8-H23 -178° | 0.70 |
| 4 | C1-C2-O3-C4 -7°; C2-O3-C4-C5 81°; O3-C4-C5-C6 5°; C5-C6-C7-N8 180°; C6-C7-N8-H23 -176° | 0.83 |
| 5 | C1-C2-O3-C4 172°; C2-O3-C4-C5 171°; O3-C4-C5-C6 1°; C5-C6-C7-N8 -180°; C6-C7-N8-H23 -179° | 1.15 |

C=CO[C@@H](/C=C\C(N)=O)c1ccc(F)cc1:

| conformer | shape | ΔE (kcal/mol) |
| --- | --- | --- |
| 1 | C1-C2-O3-C4 3°; C2-O3-C4-C5 165°; O3-C4-C5-C6 -140°; C5-C6-C7-N8 167°; C6-C7-N8-H23 -11° | 0.00 |
| 2 | C1-C2-O3-C4 1°; C2-O3-C4-C5 77°; O3-C4-C5-C6 -142°; C5-C6-C7-N8 172°; C6-C7-N8-H23 -4° | 0.14 |
| 3 | C1-C2-O3-C4 1°; C2-O3-C4-C5 77°; O3-C4-C5-C6 -145°; C5-C6-C7-N8 177°; C6-C7-N8-H23 4° | 0.19 |
| 4 | C1-C2-O3-C4 171°; C2-O3-C4-C5 170°; O3-C4-C5-C6 -141°; C5-C6-C7-N8 170°; C6-C7-N8-H23 -175° | 1.19 |
| 5 | C1-C2-O3-C4 -165°; C2-O3-C4-C5 74°; O3-C4-C5-C6 -139°; C5-C6-C7-N8 169°; C6-C7-N8-H23 -8° | 1.71 |